Conformers, calculated (isolated molecules, atoms numbered as in the SMILES, hydrogens last, from a machine-learned potential, ±0.4 kJ/mol):

**COC(=O)N(N)c1cc(S(=O)(=O)Nc2ncnc(F)n2)ccn1**

conformer  shape                                                                                                                    energy above the lowest (kJ/mol)
1          C1-O2-C3-O4 -1°; O2-C3-N5-N6 -14°; C3-N5-N6-H27 -125°; C3-N5-C7-C8 -35°; C8-C9-S10-O11 -24°                              0.0
2          C1-O2-C3-O4 -2°; O2-C3-N5-N6 -8°; C3-N5-N6-H27 67°; C3-N5-C7-C8 5°; C8-C9-S10-O11 170°; hydrogen bond N6-H···N23 1.99 Å  7.5
3          C1-O2-C3-O4 -1°; O2-C3-N5-N6 -12°; C3-N5-N6-H27 118°; C3-N5-C7-C8 -22°; C8-C9-S10-O11 17°                                8.0
4          C1-O2-C3-O4 0°; O2-C3-N5-N6 179°; C3-N5-N6-H27 7°; C3-N5-C7-C8 29°; C8-C9-S10-O11 13°; hydrogen bond N6-H···O4 2.06 Å    8.4

**CC(C)c1cccc(Br)c1**

conformer  shape              energy above the lowest (kJ/mol)
1          C1-C2-C4-C5 -117°  0.0
2          C1-C2-C4-C5 -61°   0.2

**CC(=O)NCC[C@@H](Br)[S@](C)=O**

conformer  shape                                                                                                                         energy above the lowest (kJ/mol)
1          C1-C2-N4-C5 -175°; C2-N4-C5-C6 79°; N4-C5-C6-C7 85°; C5-C6-C7-Br8 177°; C6-C7-S9-C10 177°; hydrogen bond N4-H···O11 2.02 Å    0.0
2          C1-C2-N4-C5 -176°; C2-N4-C5-C6 142°; N4-C5-C6-C7 -66°; C5-C6-C7-Br8 -59°; C6-C7-S9-C10 154°; hydrogen bond N4-H···O11 2.24 Å  2.1
3          C1-C2-N4-C5 -177°; C2-N4-C5-C6 91°; N4-C5-C6-C7 -60°; C5-C6-C7-Br8 89°; C6-C7-S9-C10 164°                                     5.8
4          C1-C2-N4-C5 177°; C2-N4-C5-C6 81°; N4-C5-C6-C7 55°; C5-C6-C7-Br8 61°; C6-C7-S9-C10 167°                                       7.1
5          C1-C2-N4-C5 177°; C2-N4-C5-C6 -76°; N4-C5-C6-C7 -177°; C5-C6-C7-Br8 -60°; C6-C7-S9-C10 162°                                   8.1

**[N-]=[N+]=CCCF**

conformer  shape                              energy above the lowest (kJ/mol)
1          N2-C3-C4-C5 96°; C3-C4-C5-F6 178°  0.0
2          N2-C3-C4-C5 -9°; C3-C4-C5-F6 -65°  5.2

**COCCO/C=C\CC#N**

conformer  shape                                                                                      energy above the lowest (kJ/mol)
1          C1-O2-C3-C4 172°; O2-C3-C4-O5 -73°; C3-C4-O5-C6 80°; C4-O5-C6-C7 -173°; C6-C7-C8-C9 118°   0.0
2          C1-O2-C3-C4 169°; O2-C3-C4-O5 -74°; C3-C4-O5-C6 79°; C4-O5-C6-C7 -164°; C6-C7-C8-C9 108°   0.2
3          C1-O2-C3-C4 -180°; O2-C3-C4-O5 60°; C3-C4-O5-C6 68°; C4-O5-C6-C7 -126°; C6-C7-C8-C9 115°   0.2
4          C1-O2-C3-C4 177°; O2-C3-C4-O5 -71°; C3-C4-O5-C6 85°; C4-O5-C6-C7 179°; C6-C7-C8-C9 -126°   0.8
5          C1-O2-C3-C4 -179°; O2-C3-C4-O5 180°; C3-C4-O5-C6 78°; C4-O5-C6-C7 -163°; C6-C7-C8-C9 121°  4.5

**O=C(O)CC1CCNCC1**

conformer  shape                                                                      energy above the lowest (kJ/mol)
1          O1-C2-O3-H11 -1°; O1-C2-C4-C5 -15°; C2-C4-C5-C6 -70°; C4 on C5 equatorial  0.0
2          O1-C2-O3-H11 0°; O1-C2-C4-C5 112°; C2-C4-C5-C6 -59°; C4 on C5 equatorial   2.2
3          O1-C2-O3-H11 1°; O1-C2-C4-C5 17°; C2-C4-C5-C6 68°; C4 on C5 equatorial     3.2
4          O1-C2-O3-H11 0°; O1-C2-C4-C5 115°; C2-C4-C5-C6 180°; C4 on C5 equatorial   5.0